# Bond lengths and angles of COC(=O)c1cc(-c2ccccc2)[nH]n1 (calculated, isolated molecules, atoms numbered as in the SMILES, hydrogens last)

bond	length (Å)
C1-O2	1.431
O2-C3	1.335
C3=O4	1.208
C3-C5	1.475
C5:C6	1.408
C6:C7	1.379
C7-C8	1.462
C8:C9	1.397
C9:C10	1.388
C10:C11	1.391
C11:C12	1.390
C12:C13	1.390
C7:N14	1.361
N14:N15	1.336
N15:C5	1.333
C13:C8	1.397
C1-H16	1.083
C1-H17	1.087
C1-H18	1.087
C6-H19	1.074
C9-H20	1.081
C10-H21	1.081
C11-H22	1.080
C12-H23	1.081
C13-H24	1.082
N14-H25	1.004

angle	value (degrees)
C1-O2-C3	114.0
O2-C3-O4	124.2
O2-C3-C5	113.1
O4-C3-C5	122.8
C3-C5-C6	125.1
C3-C5-N15	122.8
C6-C5-N15	112.1
C5-C6-C7	104.7
C6-C7-C8	131.9
C6-C7-N14	105.4
C8-C7-N14	122.7
C7-C8-C9	119.8
C7-C8-C13	121.1
C9-C8-C13	119.1